**Geometry (calculated, isolated molecules, Å, at the energy minimum)**

34
C11H16BN3O3
C 0.3129 -1.8766 2.6604
H -1.3242 -2.7013 -2.2646
C -2.8634 -1.4468 -0.6342
C 0.8711 -0.2927 -2.5899
H -1.9313 0.3613 2.4061
H 0.2150 0.3507 -3.1885
H -0.8595 -1.5116 -0.0884
N 0.0768 0.0975 1.7322
H -0.5441 1.9849 1.2744
H 2.0157 0.9942 -1.3101
H 1.4826 -0.5174 -0.5932
H 1.9644 -0.9192 1.4986
C -1.4704 -1.0570 -0.8719
H -2.0747 0.8626 -0.0909
H -1.7528 0.8421 -1.8008
O 1.9607 3.0861 0.4388
C 0.9716 -0.9390 1.9100
H 0.6847 -2.8243 3.0075
N -0.9587 -1.4522 2.9521
B 1.6035 2.0735 1.2710
H 1.8017 -0.4225 -3.1385
C 1.1658 0.3143 -1.2242
C -1.0572 -1.6474 -2.2323
H 2.0415 1.0712 2.8855
H -1.6160 -1.1245 -3.0189
C -1.3798 0.4809 -0.8401
C 0.2484 1.3083 0.9335
C 0.0087 1.0792 -0.5730
H 0.0009 2.0826 -1.0053
H 2.7531 3.5375 0.7388
O 2.3712 1.8021 2.3569
O 0.3210 -1.5955 -2.4865
C -1.0619 -0.2752 2.3805
N -3.9773 -1.7257 -0.4947
SMILES: N#C[C@H]1COCC[C@H]([C@H](B(O)O)n2ccnc2)C1

34
C11H16BN3O3
H -1.5932 -1.0641 -0.7112
H 1.7983 0.2398 2.3461
H 1.1155 -2.4275 -0.9925
N 0.6575 -0.8085 3.8109
H 1.8160 1.3328 -2.4641
O 1.5343 2.5134 0.8523
C -0.6610 -3.3715 -1.5136
N -1.3191 -4.3139 -1.6417
H -1.1551 -1.5210 4.7031
H -2.3633 -0.2141 2.5947
C 0.0980 0.1984 -0.3277
H -1.5508 1.1135 0.7189
H 1.9237 3.3709 1.0297
H 0.5498 1.0439 -3.6652
C -0.5468 -1.1853 -0.4147
B 0.1897 2.4150 1.0570
C -0.1332 0.9935 -1.6171
C 0.1382 -2.1483 -1.3924
H -1.1302 0.7624 -1.9996
H 0.7570 -2.3756 -3.4412
H -0.5348 -1.1912 -3.2295
O 1.3953 -0.5938 -2.7344
C -0.7044 -0.9630 3.9018
H -0.1318 2.0694 -1.4202
C -0.4755 0.9821 0.8613
H -0.5502 -1.6560 0.5693
H -0.1881 4.2730 1.6161
H 1.1743 0.0882 -0.1689
N -0.3250 0.2439 2.1169
C 0.9283 0.7420 -2.6830
C -1.3286 -0.3237 2.8653
C 0.8456 -0.0831 2.7310
C 0.3913 -1.5789 -2.7947
O -0.6219 3.4372 1.4373
SMILES: N#C[C@H]1COCC[C@@H]([C@H](B(O)O)n2ccnc2)C1

25
C9H14F2
H -0.1495 -2.1705 -1.1009
H -0.3371 1.4863 -0.4304
H 0.9699 -0.0465 -1.5907
C -0.4851 0.5449 1.4704
H -2.5665 0.5131 -0.2228
H 2.9979 -0.1408 -0.1883
C 2.0413 0.1513 0.2239
F 0.5393 -2.2714 0.7525
C 1.9966 0.8646 1.3494
H -1.9201 -1.1040 -0.2351
H 2.9285 1.1599 1.8158
C 0.8149 -0.2823 -0.5332
H 0.8093 1.1487 3.0919
H -1.4041 1.0468 1.7789
C -0.4448 0.4621 -0.0537
F 1.8207 -2.3559 -1.0148
C 0.7242 1.2958 2.0139
H -1.6531 0.9190 -2.5280
H -0.5109 -0.4622 1.8878
C 0.6848 -1.7933 -0.5125
H -1.0771 -0.7400 -2.5941
H 0.5936 2.3728 1.8670
C -1.8224 -0.0864 -2.1409
H -2.8000 -0.4175 -2.4872
C -1.7501 -0.0944 -0.6191
SMILES: CC[C@H]1CCC=C[C@H]1C(F)F

26
C9H10N6O
N -2.7482 -0.0326 2.6420
C 2.0980 2.2811 -0.7221
C -2.5289 -0.7968 1.5744
O 0.4845 -1.5193 -1.1350
C 1.1369 -2.4643 -1.9648
N 0.3649 2.7873 0.8825
H 0.9647 3.4880 1.2803
H -1.4513 -1.3510 -0.2113
H 1.1243 -2.1453 -3.0074
C 2.6692 1.3891 -1.6073
N -3.8111 -0.6239 3.1523
H -0.2624 2.3439 1.5364
N -4.2473 -1.6763 2.4848
C 0.4330 0.6070 -0.1276
C 0.9814 1.8971 0.0273
C 2.1523 0.1053 -1.7778
N -3.4362 -1.8017 1.4691
H 3.5321 1.6884 -2.1853
H 2.5004 3.2778 -0.6049
H 0.5752 -3.3863 -1.8597
H -4.2609 -0.3022 3.9924
C -1.4594 -0.6276 0.5949
H 2.6172 -0.5699 -2.4769
C 1.0376 -0.2816 -1.0445
H 2.1667 -2.6223 -1.6430
N -0.6326 0.3360 0.7313
SMILES: COc1cccc(N)c1/N=C/c1nn[nH]n1

26
C9H10N6O
C 0.6543 0.2892 0.8401
C 1.7314 1.1798 0.7923
C -2.8951 0.1707 0.1042
H 0.1607 3.8329 -0.6017
C 0.2991 2.8430 -0.1906
H 2.9253 -0.0294 1.8661
N -0.4482 -3.6382 -2.0218
H -1.7635 2.3109 -0.4488
N -0.3105 -2.3787 -2.3992
H -3.2679 1.0366 0.6532
C 0.6069 -2.0657 0.9482
H 2.3929 3.1304 0.1884
N 0.0645 -1.5447 -1.4506
C -0.7944 1.9813 -0.1111
N -0.1448 -3.6530 -0.7537
O -1.6103 -0.2078 0.5554
H -2.8838 0.3967 -0.9637
H 0.7665 -2.9575 1.5465
C 0.1604 -2.3727 -0.4137
C 1.5503 2.4556 0.2523
H -0.4760 -2.0833 -3.3466
C -0.6136 0.7042 0.4066
N 2.9819 0.7435 1.2191
H 3.5794 1.4812 1.5524
H -3.5398 -0.6818 0.2904
N 0.8743 -0.9431 1.4863
SMILES: COc1cccc(N)c1/N=C\c1nn[nH]n1

24
C11H12S
H 2.0361 -0.0373 -3.6314
H -1.1592 -1.2853 1.9394
C -0.4098 -1.7336 -1.1717
H -1.0931 -2.2093 -0.4805
H 0.6331 -1.9287 -4.3893
H 0.8198 1.9457 0.9943
C 1.0388 0.9371 1.3433
H -0.9344 -3.0100 -2.8077
H 0.8569 0.1160 3.4138
C -1.9038 2.1901 2.0528
C 0.5626 -1.5749 -3.3705
H 1.8722 0.7674 -1.3001
C -0.3196 -2.1839 -2.4794
C 0.2939 -0.1806 0.6384
H -1.3356 2.5686 1.2056
H 2.1190 0.8116 1.4266
C -0.4113 -0.5321 1.7327
S -0.8233 1.7309 3.4178
C 0.2316 0.5106 2.6121
H -2.5456 2.9845 2.4258
H -2.5184 1.3515 1.7362
C 1.3510 -0.5133 -2.9441
C 0.3801 -0.6649 -0.7316
C 1.2592 -0.0603 -1.6324
SMILES: CS[C@H]1C=C(c2ccccc2)C1